Conformers, calculated (isolated molecules, atoms numbered as in the SMILES, hydrogens last, from a machine-learned potential, ±0.1 kcal/mol):

**NC[C@H]1CCC[C@@H](/C=N/O)O1**

conformer	shape	ΔE (kcal/mol)
1	H12-N1-C2-C3 -64°; N1-C2-C3-C4 179°; C6-C7-C8-N9 -111°; C8-N9-O10-H25 179°; C2 on C3 equatorial; C8 on C7 equatorial	0.00
2	H12-N1-C2-C3 54°; N1-C2-C3-C4 179°; C6-C7-C8-N9 -13°; C8-N9-O10-H25 -179°; C2 on C3 equatorial; C8 on C7 equatorial	0.42
3	H12-N1-C2-C3 65°; N1-C2-C3-C4 -63°; C6-C7-C8-N9 -111°; C8-N9-O10-H25 179°; C2 on C3 equatorial; C8 on C7 equatorial	0.80
4	H12-N1-C2-C3 -167°; N1-C2-C3-C4 66°; C6-C7-C8-N9 -111°; C8-N9-O10-H25 179°; C2 on C3 equatorial; C8 on C7 equatorial	1.31
5	H12-N1-C2-C3 164°; N1-C2-C3-C4 62°; C6-C7-C8-N9 -109°; C8-N9-O10-H25 179°; C2 on C3 equatorial; C8 on C7 equatorial	1.33

**ClC[C@H]1CCN1**

conformer	shape	ΔE (kcal/mol)
1	Cl1-C2-C3-C4 72°	0.00
2	Cl1-C2-C3-C4 -174°	0.08
3	Cl1-C2-C3-C4 -47°	1.72

**C[C@H](N1CCCC1)[C@]12CCCCC[C@H]1CCCC2**

conformer	shape	ΔE (kcal/mol)
1	C1-C2-N3-C4 -54°; C1-C2-C8-C9 -73°; C2 on C8 equatorial; C9 on C8 axial; C13 on C14 equatorial	0.00
2	C1-C2-N3-C4 -30°; C1-C2-C8-C9 75°; C2 on C8 axial; C9 on C8 equatorial; C13 on C14 axial	0.77
3	C1-C2-N3-C4 92°; C1-C2-C8-C9 -83°; C2 on C8 axial; C9 on C8 equatorial; C13 on C14 axial	2.01
4	C1-C2-N3-C4 -34°; C1-C2-C8-C9 -151°; C2 on C8 axial; C9 on C8 equatorial; C13 on C14 axial	2.50